# Calculated conformers of c1cc(/N=N/[C@@H]2COC[C@H]3[C@@H]2CC[C@@H]2SCO[C@H]32)ncn1 (gas phase, atoms numbered as in the SMILES, hydrogens last, ±0.4 kJ/mol)

conformer  shape                                                                                                                                                                              energy above the lowest (kJ/mol)
1          C2-C3-N4-N5 -37°; N4-N5-C6-C7 -140°; N5 on C6 equatorial; C18 on C10 equatorial; C12 on C11 axial; C9 on C10 axial; C6 on C11 equatorial; S15 on C14 equatorial; O17 on C18 axial  0.0
2          C2-C3-N4-N5 -24°; N4-N5-C6-C7 -121°; N5 on C6 equatorial; C18 on C10 equatorial; C12 on C11 axial; C9 on C10 axial; C6 on C11 equatorial; S15 on C14 equatorial; O17 on C18 axial  0.1
3          C2-C3-N4-N5 143°; N4-N5-C6-C7 -122°; N5 on C6 equatorial; C18 on C10 equatorial; C12 on C11 axial; C9 on C10 axial; C6 on C11 equatorial; S15 on C14 equatorial; O17 on C18 axial  2.6
4          C2-C3-N4-N5 136°; N4-N5-C6-C7 -134°; N5 on C6 equatorial; C18 on C10 equatorial; C12 on C11 axial; C9 on C10 axial; C6 on C11 equatorial; S15 on C14 equatorial; O17 on C18 axial  2.8